## Electron affinities of radicals, calculated (isolated molecules, 298.15 K, ±1.9 kJ/mol)

| radical | anion | electron affinity (kJ/mol) |
| --- | --- | --- |
| C=C([O])CF | C=C([O-])CF | 201 |
| C=C([O])CO | C=C([O-])CO | 213 |
| C=C([O])COC(C)=O | C=C([O-])COC(C)=O | 208 |
| [CH2]C(=O)OCC(=C)O | C=C(O)COC([CH2-])=O | 237 |
| C=C([O])COc1ccccc1 | C=C([O-])COc1ccccc1 | 209 |
| C=C([O])CS | C=C([O-])CS | 217 |
| C=C(O)C[S] | C=C(O)C[S-] | 258 |
| C=C([O])CS(C)(=O)=O | C=C([O-])CS(C)(=O)=O | 247 |
| C=C(O)[CH]S(C)(=O)=O | C=C(O)[CH-]S(C)(=O)=O | 215 |
| [CH2]S(=O)(=O)CC(=C)O | C=C(O)CS([CH2-])(=O)=O | 260 |
| C=C([O])CS(C)=O | C=C([O-])CS(C)=O | 236 |
| C=C(O)[CH]S(C)=O | C=C(O)[CH-]S(C)=O | 175 |
| [CH2]S(=O)CC(=C)O | C=C(O)CS([CH2-])=O | 228 |
| C=C([O])C[Si](C)(C)C | C=C([O-])C[Si](C)(C)C | 187 |
| C=C([O])Cc1ccc(C#N)cc1 | C=C([O-])Cc1ccc(C#N)cc1 | 234 |
| C=C([O])Cc1ccc(C)cc1 | C=C([O-])Cc1ccc(C)cc1 | 193 |
| C=C([O])Cc1ccc(F)cc1 | C=C([O-])Cc1ccc(F)cc1 | 207 |
| C=C([O])Cc1ccc(OC)cc1 | C=C([O-])Cc1ccc(OC)cc1 | 193 |